## Molecules in contact, calculated (gas phase, best geometry found, against the relaxed molecules far apart, ±0.4 kJ/mol)

pair                             energy gained on contact (kJ/mol)
CC(C)N with N                    14
C[Si](C)(C)CBr with CCO          20
NC(=O)/C=C/Cl with OC=O          69
FC/C=C/C[SiH3] with COC=O        23
CC[N+](C)(C)[O-] with Cc1ccccc1  24
CC/C(C)=N/O with CC#N            28
C=CCP(C)C with Cc1ccccc1         19
COC(=N)CCl with CCO              31
CBCOC with c1ccsc1               21
C[Si](C)(C)CP with O             18
COC(=N)C[SiH3] with CO           33
CC#N with CP                     15